Boat cut from copper, Cu26, computed

Root-mean-square spreads of the atoms along three axes (Å): as cut 3.5 × 2.7 × 0.9, relaxed 2.5 × 2.0 × 1.2

Energy released: 9.3 eV, error not measured

Chain link cut from copper, Cu66

Root-mean-square spreads of the atoms along three axes (Å): as cut 4.8 × 4.6 × 0.9, relaxed 3.1 × 2.8 × 1.8

Energy released: 31.3 eV, error not measured

Gate cut from zinc oxide, Zn10O10, heated, 1.5 ps at each temperature

temperature (K),bonds left from before heating,pieces,outcome
300,100%,1,bends but holds
700,100%,1,bends but holds
1100,95%,1,bends but holds
1600,95%,1,bends but holds
2200,90%,1,bends but holds

Relaxed (Å):
Zn (-9.07, 1.22, 5.64); O (-9.89, 1.24, 7.23); Zn (-6.30, 0.68, 3.42); Zn (-8.39, 0.64, 8.05); O (-6.03, 0.89, 1.66); O (-6.70, 0.12, 7.99); O (-7.54, 0.86, 4.81); Zn (-4.49, 0.54, 0.82); Zn (-6.23, 0.22, 6.24); O (-5.02, 0.04, 4.82); Zn (-3.37, -0.55, 4.67); O (-1.78, -1.24, 4.48); Zn (-0.19, -0.53, 4.49); O (1.41, 0.19, 4.48); Zn (2.99, -0.55, 4.56); O (4.57, -1.28, 4.63); Zn (6.17, -0.58, 4.67); O (7.77, 0.11, 4.70); Zn (9.32, -0.59, 5.06); O (10.94, -1.23, 5.42)

Ring cut from germanium, Ge59H92, heated, 1.5 ps at each temperature

| temperature (K) | bonds left from before heating | pieces | outcome |
| --- | --- | --- | --- |
| 300 | 100% | 1 | holds its shape |
| 700 | 100% | 1 | holds its shape |
| 1100 | 100% | 1 | holds its shape |
| 1600 | 100% | 1 | bends but holds |
| 2200 | 96% | 1 | bends but holds |

Six-legged bug cut from lithium fluoride, Li24F24, heated, 1.5 ps at each temperature

temperature (K): 300, 700, 1100, 1600, 2200
bonds left from before heating: 85%, 78%, 62%, 36%, 20%
pieces: 1, 1, 1, 1, 2
outcome: bends but holds, rearranges, loses its order, loses its order, loses its order and sheds a piece

Pieces at the end of 2200 K: Li21F21 and Li3F3

Relaxed (Å):
F -5.53 4.13 -1.82
F -4.03 -3.03 2.55
Li -4.24 -2.03 1.09
F -3.92 -0.39 1.93
Li -4.32 2.94 -1.42
Li -4.62 5.15 -0.83
F -3.33 4.12 -0.34
F -3.59 -2.00 -0.58
Li -3.66 -1.50 3.43
F -3.73 1.26 -1.17
Li -3.63 0.94 0.65
Li -2.27 -3.34 3.02
Li -1.90 -2.04 0.07
F -1.59 -1.95 1.84
Li -3.08 -0.52 -1.56
F -1.87 -0.13 0.01
Li -2.01 -0.02 1.82
F -2.17 -1.94 4.31
Li -1.78 1.37 -1.28
F -2.46 1.95 1.53
Li -1.89 3.51 0.58
Li 1.58 -2.93 -0.31
F 1.43 -4.11 1.02
Li 0.56 -5.18 2.02
F -0.80 -4.35 2.62
F -0.18 -2.43 -0.46
Li -0.00 -2.89 1.56
F -1.48 -0.06 -2.40
Li -0.36 -0.69 -1.09
F -0.69 0.45 2.99
Li -0.68 -1.31 3.50
F -0.72 2.69 -0.68
Li -0.93 2.25 2.47
F -0.81 4.08 2.01
F 2.67 4.05 1.36
Li 0.92 3.99 1.87
F 1.00 -1.63 2.54
F 0.86 0.14 -0.06
Li 0.86 0.20 1.95
Li 0.75 1.91 -0.12
F 0.91 2.15 1.77
F 2.89 -1.76 0.04
Li 2.65 -1.53 1.81
Li 2.67 0.05 -0.07
F 2.88 0.30 1.82
Li 2.71 2.08 1.58
Li 3.12 3.69 -0.26
F 2.75 2.01 -0.38

Wagon cut from silver, Ag56

Root-mean-square spreads of the atoms along three axes (Å): as cut 4.9 × 4.7 × 1.8, relaxed 3.4 × 2.7 × 2.1

Energy released: 28.1 eV, error not measured